Deprotonation enthalpies of COC(=O)CNC(=O)C(N)OC(C)=O (computed, isolated molecules, 298.15 K, ±2 kJ/mol)

{"ion_formed": "COC(=O)C[N-]C(=O)C(N)OC(C)=O", "atom": "N", "deprotonation_enthalpy_kj_per_mol": 1458}
{"ion_formed": "COC(=O)[CH-]NC(=O)C(N)OC(C)=O", "atom": "C", "deprotonation_enthalpy_kj_per_mol": 1505}
{"ion_formed": "[CH2-]C(=O)OC(N)C(=O)NCC(=O)OC", "atom": "C", "deprotonation_enthalpy_kj_per_mol": 1513}
{"ion_formed": "COC(=O)CNC(=O)[C-](N)OC(C)=O", "atom": "C", "deprotonation_enthalpy_kj_per_mol": 1544}